Geometry, calculated (gas phase, Å, at the energy minimum)

C[C@H](C(=O)O[C@@]12CCNC[C@@H]1CCO2)c1nncn1B(O)O, C12H19BN4O5

Rotational constants (GHz): 0.550, 0.161, 0.159

41
C[C@H](C(=O)O[C@@]12CCNC[C@@H]1CCO2)c1nncn1B(O)O C12H19BN4O5
N -3.41 0.24 -1.81
B -3.10 -0.05 -3.22
H -4.96 1.70 -2.08
H 2.63 3.34 -0.18
C -4.36 1.13 -1.39
H 2.86 -1.44 2.99
O 2.34 -0.67 -0.11
H 3.90 0.59 1.78
O 0.09 -0.40 0.47
O -4.09 0.30 -4.09
H 1.23 -1.85 2.43
H -3.82 0.15 -4.99
H 3.58 1.84 -0.23
C 2.70 2.33 0.22
C 1.45 1.55 -0.17
H 3.77 -1.80 0.81
O -0.04 -0.42 -1.77
C -1.86 -1.32 -0.50
C 1.80 0.19 1.98
C 1.44 0.19 0.50
C -2.92 -0.26 -0.62
H -1.97 -2.00 -1.34
H -1.21 -2.83 0.90
H -1.97 -1.41 1.66
H -2.96 -2.60 0.83
C 2.13 -1.29 2.19
H 3.18 1.15 3.30
C 2.68 -1.72 0.82
N 2.79 2.40 1.67
C 3.02 1.07 2.22
H 3.53 3.02 1.94
H 0.57 2.09 0.17
H -1.21 -0.62 -3.01
N -3.51 0.29 0.40
H 2.25 -2.65 0.47
N -4.44 1.19 -0.09
O -1.96 -0.62 -3.64
C -2.00 -2.09 0.81
C -0.50 -0.67 -0.68
H 0.96 0.54 2.57
H 1.39 1.42 -1.25

C[C@H](C(=O)O[C@H]1CCC[C@H]2CSCC[C@H]21)c1cnco1, C15H21NO3S

Rotational constants (GHz): 0.477, 0.238, 0.185

41
C[C@H](C(=O)O[C@H]1CCC[C@H]2CSCC[C@H]21)c1cnco1 C15H21NO3S
H -0.24 -1.29 0.44
C 4.44 -0.43 -0.46
O 2.38 -1.47 1.49
H -1.78 2.05 2.51
O 0.90 0.00 -1.34
O 2.34 1.42 -0.34
S -3.14 0.10 2.31
C -0.77 0.78 0.25
C -2.39 1.62 -2.09
H -0.72 0.81 -3.22
H -1.83 -1.85 2.25
H 1.67 -2.45 3.17
H -3.81 2.24 -0.59
C 3.02 -0.85 -0.79
C 2.07 0.34 -0.79
H 0.22 1.95 -1.26
H -2.05 2.65 -2.26
C 2.48 -1.85 0.18
C -2.54 1.72 1.80
H 0.00 1.11 0.95
H 1.91 -3.73 -0.79
C 1.83 -2.54 2.11
H -3.13 1.41 -2.86
H -1.53 -0.36 -2.20
H -3.39 2.40 1.87
C 2.00 -3.11 0.09
H -3.46 0.53 -0.57
C -1.20 0.68 -2.25
H 5.10 -1.29 -0.47
C -1.13 -0.67 0.58
H -1.57 2.76 0.24
N 1.58 -3.54 1.34
C -3.01 1.51 -0.70
C -1.96 1.75 0.38
H -0.85 -0.46 2.72
H 4.80 0.30 -1.20
H 4.48 0.04 0.52
C -1.61 -0.81 2.02
H -1.90 -1.05 -0.09
C -0.19 0.94 -1.16
H 2.96 -1.32 -1.77

C[C@H](C(=O)O[C@H]1CCC[C@H]2CSCC[C@@H]21)c1cnco1, C15H21NO3S

Rotational constants (GHz): 0.456, 0.224, 0.161

41
C[C@H](C(=O)O[C@H]1CCC[C@H]2CSCC[C@@H]21)c1cnco1 C15H21NO3S
C 3.39 -2.23 0.61
C 3.02 1.04 -0.72
C -2.73 -0.23 0.57
O 3.29 -0.89 0.75
H 4.34 1.67 0.87
C -3.53 -1.51 0.37
S -2.79 -2.96 1.15
H -1.45 -0.52 -1.13
C 3.24 -1.49 -1.36
C -0.59 0.97 0.12
H 4.04 2.91 -0.34
H -3.67 -1.71 -0.70
H -3.66 0.78 -1.08
H -0.38 1.15 1.18
H -2.61 2.48 1.23
H -0.37 -1.34 1.60
H 3.49 -2.80 1.51
N 3.38 -2.65 -0.61
O 1.66 2.28 0.86
H -4.52 -1.40 0.82
C -2.71 2.26 0.16
H 0.46 -1.53 0.06
C -1.19 -2.86 0.33
C 1.73 1.48 -0.03
H -0.58 -3.66 0.75
C -0.52 -1.51 0.53
C -1.33 2.15 -0.46
H 5.11 1.55 -0.72
H -0.75 3.06 -0.30
H -3.26 3.09 -0.28
C 3.19 -0.42 -0.54
H 3.19 -1.52 -2.44
O 0.69 0.81 -0.55
C -1.33 -0.35 -0.05
H -2.61 -0.08 1.65
H -1.42 2.00 -1.54
C 4.21 1.84 -0.20
H 2.88 1.21 -1.79
H -4.47 1.03 0.46
C -3.49 0.96 -0.01
H -1.32 -3.06 -0.74

C[C@H](C(=O)O[C@H]1CCC[C@@H]2CSCC[C@H]21)c1cnco1, C15H21NO3S

Rotational constants (GHz): 0.418, 0.284, 0.195

41
C[C@H](C(=O)O[C@H]1CCC[C@@H]2CSCC[C@H]21)c1cnco1 C15H21NO3S
C -0.63 -3.25 1.14
H -1.73 0.46 3.78
H -1.41 2.50 -1.11
H 1.80 0.72 1.38
C -1.11 0.66 -3.14
N -0.41 -0.16 -4.02
H 0.09 -3.71 1.82
O 1.20 2.80 0.42
H 0.71 0.46 3.52
H 2.13 -0.80 -0.41
H -1.96 0.59 2.04
S -0.21 -3.70 -0.58
O 0.09 0.84 0.24
C 0.08 3.84 -1.91
C 1.55 -1.64 -0.01
H 1.33 -1.56 2.14
H 1.21 -2.47 -1.98
C -1.30 0.18 2.82
H -1.23 -1.29 0.54
H -1.61 -3.67 1.34
H -2.19 0.64 -3.08
C 0.64 -2.18 -1.09
C -0.63 -1.74 1.34
C 0.09 0.78 2.68
H -0.00 4.58 -1.12
H 1.70 -0.27 -4.27
C 0.79 -1.19 1.26
H 2.27 -2.43 0.25
H -2.28 -1.75 2.74
C 0.41 2.08 -0.15
H 1.12 3.80 -2.23
C -0.24 1.41 -2.44
H 0.06 1.87 2.70
O 1.02 1.08 -2.86
H -0.09 -1.43 -1.40
C -1.27 -1.34 2.67
C 0.82 0.14 -3.80
C -0.36 2.47 -1.40
H -0.69 -1.78 3.50
H -0.53 4.13 -2.75
C 0.79 0.33 1.41

C[C@H](C(=O)O[C@@H]1CCC[C@H]2CSCC[C@H]21)c1cnco1, C15H21NO3S

Rotational constants (GHz): 0.602, 0.187, 0.165

41
C[C@H](C(=O)O[C@@H]1CCC[C@H]2CSCC[C@H]21)c1cnco1 C15H21NO3S
H -0.76 2.01 -1.03
H 3.09 3.41 0.34
C -1.86 -3.64 0.53
C -4.37 -0.35 1.37
H -4.77 -0.91 2.21
H 0.31 0.63 -2.74
H 1.00 2.03 0.74
O -2.90 1.02 -0.57
C 2.04 -0.76 -1.02
C -2.26 0.48 0.28
H -1.17 -0.13 -2.19
H -4.75 0.67 1.40
C 0.65 -1.12 -1.52
C -0.15 0.12 -1.89
H 0.12 -1.67 -0.74
H 1.40 -0.30 0.95
C -2.26 -1.71 1.40
C 1.16 1.48 -0.19
C -1.47 -2.43 2.22
H 3.88 -0.36 0.97
C -2.84 -0.34 1.43
O -2.52 -2.48 0.30
O -0.92 0.50 0.37
C 3.23 2.88 -0.61
N -1.22 -3.68 1.65
C 3.33 0.55 0.74
C -0.21 1.11 -0.74
H -2.50 0.12 2.36
H 2.06 1.92 -2.12
H 3.72 3.57 -1.30
H 2.58 -1.65 -0.72
S 4.38 1.51 -0.36
H -4.71 -0.81 0.45
C 1.96 0.21 0.16
H 1.26 3.28 -1.34
H -1.93 -4.40 -0.22
C 1.89 2.41 -1.16
H -1.06 -2.15 3.17
H 3.21 1.10 1.68
H 2.62 -0.31 -1.83
H 0.72 -1.78 -2.39

C[C@H](C(=O)Oc1nc[nH]n1)S(=O)(=O)c1ccnnc1, C9H9N5O4S

Rotational constants (GHz): 0.583, 0.268, 0.220

28
C[C@H](C(=O)Oc1nc[nH]n1)S(=O)(=O)c1ccnnc1 C9H9N5O4S
H 0.57 -2.15 4.24
C 0.46 -0.82 -3.07
H 0.96 1.85 -1.89
O -2.41 -0.43 -0.58
H 0.28 0.04 5.56
N -0.13 -0.96 2.60
O -2.04 0.70 -2.78
O -0.97 1.01 1.58
N 1.97 -2.42 -2.42
C -0.17 -0.83 -1.83
H 1.84 -3.16 -0.52
C 0.09 2.44 -1.62
C -0.82 1.66 -0.68
N 0.10 -0.10 4.58
O 1.08 1.03 0.64
H 0.11 -0.18 -3.87
S -1.55 0.23 -1.51
C 1.40 -2.46 -1.22
H 0.44 3.34 -1.12
N 1.50 -1.60 -3.35
C -0.47 0.34 2.66
C 0.23 -1.21 3.84
H -0.14 -1.74 0.13
N -0.35 0.93 3.83
H -1.71 2.22 -0.40
C -0.09 1.21 0.56
C 0.30 -1.68 -0.85
H -0.46 2.73 -2.51